Conformers, computed (isolated molecules, atoms numbered as in the SMILES, hydrogens last, ±0.1 kcal/mol)

CC(C)[C@H]1N[C@@H]1C(C)(C)C

| conformer | shape | relative energy (kcal/mol) |
| --- | --- | --- |
| 1 | C1-C2-C4-N5 -160°; N5-C6-C7-C8 -165° | 0.00 |
| 2 | C1-C2-C4-N5 -158°; N5-C6-C7-C8 -44° | 1.44 |
| 3 | C1-C2-C4-N5 -50°; N5-C6-C7-C8 -165° | 1.65 |

CC(C)[C@]1([N+](=O)[O-])CSCN[C@H](F)C1

| conformer | shape | relative energy (kcal/mol) |
| --- | --- | --- |
| 1 | C1-C2-C4-N5 -58°; C2-C4-N5-O6 -70° | 0.00 |
| 2 | C1-C2-C4-N5 50°; C2-C4-N5-O6 74° | 0.38 |
| 3 | C1-C2-C4-N5 -79°; C2-C4-N5-O6 -99° | 1.20 |
| 4 | C1-C2-C4-N5 171°; C2-C4-N5-O6 -61° | 1.86 |
| 5 | C1-C2-C4-N5 -173°; C2-C4-N5-O6 73° | 2.73 |

Cc1ccc(BCCO)cc1

| conformer | shape | relative energy (kcal/mol) |
| --- | --- | --- |
| 1 | C4-C5-B6-C7 0°; C5-B6-C7-C8 180°; B6-C7-C8-O9 180°; C7-C8-O9-H22 -180° | 0.00 |
| 2 | C4-C5-B6-C7 -1°; C5-B6-C7-C8 169°; B6-C7-C8-O9 178°; C7-C8-O9-H22 -180° | 0.05 |
| 3 | C4-C5-B6-C7 -3°; C5-B6-C7-C8 178°; B6-C7-C8-O9 -60°; C7-C8-O9-H22 64° | 0.06 |
| 4 | C4-C5-B6-C7 1°; C5-B6-C7-C8 -178°; B6-C7-C8-O9 177°; C7-C8-O9-H22 58° | 0.24 |
| 5 | C4-C5-B6-C7 -3°; C5-B6-C7-C8 -84°; B6-C7-C8-O9 177°; C7-C8-O9-H22 57° | 1.18 |

C=CCS(=O)(=O)NCC(F)(F)F

| conformer | shape | relative energy (kcal/mol) |
| --- | --- | --- |
| 1 | C1-C2-C3-S4 111°; C2-C3-S4-O5 -177°; C3-S4-N7-C8 -94°; S4-N7-C8-C9 107°; N7-C8-C9-F10 57° | 0.00 |
| 2 | C1-C2-C3-S4 -109°; C2-C3-S4-O5 -48°; C3-S4-N7-C8 -103°; S4-N7-C8-C9 158°; N7-C8-C9-F10 177° | 0.94 |
| 3 | C1-C2-C3-S4 -101°; C2-C3-S4-O5 59°; C3-S4-N7-C8 105°; S4-N7-C8-C9 -151°; N7-C8-C9-F10 -177° | 1.46 |
| 4 | C1-C2-C3-S4 -98°; C2-C3-S4-O5 -167°; C3-S4-N7-C8 103°; S4-N7-C8-C9 -152°; N7-C8-C9-F10 63° | 1.47 |
| 5 | C1-C2-C3-S4 -114°; C2-C3-S4-O5 -51°; C3-S4-N7-C8 70°; S4-N7-C8-C9 153°; N7-C8-C9-F10 -63° | 1.55 |

CCc1cccc(S(N)(=O)=O)c1C(C)=O

| conformer | shape | relative energy (kcal/mol) |
| --- | --- | --- |
| 1 | C1-C2-C3-C4 88°; C6-C7-S8-N9 -109°; C7-S8-N9-H24 -58°; C7-C12-C13-C14 104°; hydrogen bond N9-H···O15 2.12 Å | 0.00 |
| 2 | C1-C2-C3-C4 -69°; C6-C7-S8-N9 -108°; C7-S8-N9-H24 -58°; C7-C12-C13-C14 107°; hydrogen bond N9-H···O15 2.10 Å | 0.18 |
| 3 | C1-C2-C3-C4 4°; C6-C7-S8-N9 -108°; C7-S8-N9-H24 71°; C7-C12-C13-C14 104°; hydrogen bond N9-H···O15 2.12 Å | 1.10 |
| 4 | C1-C2-C3-C4 -90°; C6-C7-S8-N9 104°; C7-S8-N9-H24 -151°; C7-C12-C13-C14 -105°; hydrogen bond N9-H···O15 2.22 Å | 1.60 |
| 5 | C1-C2-C3-C4 -70°; C6-C7-S8-N9 -104°; C7-S8-N9-H24 153°; C7-C12-C13-C14 110°; hydrogen bond N9-H···O15 2.16 Å | 1.78 |

COC(=O)c1cccc(OCBr)c1

| conformer | shape | relative energy (kcal/mol) |
| --- | --- | --- |
| 1 | C1-O2-C3-O4 0°; O2-C3-C5-C6 -2°; C8-C9-O10-C11 -178°; C9-O10-C11-Br12 -77° | 0.00 |
| 2 | C1-O2-C3-O4 0°; O2-C3-C5-C6 180°; C8-C9-O10-C11 172°; C9-O10-C11-Br12 79° | 0.07 |
| 3 | C1-O2-C3-O4 0°; O2-C3-C5-C6 -179°; C8-C9-O10-C11 -7°; C9-O10-C11-Br12 79° | 0.34 |
| 4 | C1-O2-C3-O4 0°; O2-C3-C5-C6 0°; C8-C9-O10-C11 8°; C9-O10-C11-Br12 -79° | 0.40 |